Vibrations, computed (isolated molecules, harmonic):

O=C(O)C[C@H]1O[C@H]1[SiH3], C4H8O3Si:

Vibrational wavenumbers, cm⁻¹: 29, 58, 150, 166, 207, 235, 358, 397, 462, 548, 572, 641, 661, 686, 767, 799, 890, 930, 946, 954, 964, 976, 1025, 1106, 1153, 1176, 1224, 1284, 1310, 1356, 1420, 1464, 1472, 1812, 2258, 2266, 2276, 3070, 3097, 3117, 3135, 3766
Zero-point energy: 306 kJ/mol
Entropy at 298.15 K (vibrations below 60 cm^-1 counted as 60): 393.9 J/(mol K)
Rotational constants (GHz): 2.688, 1.186, 0.937

O=C(O)C[C@H]1O[C@@H]1[SiH3], C4H8O3Si:

Vibrational wavenumbers, cm⁻¹: 33, 58, 100, 137, 194, 224, 309, 395, 476, 524, 592, 635, 656, 658, 787, 812, 898, 920, 938, 954, 967, 976, 1062, 1118, 1136, 1175, 1222, 1271, 1306, 1321, 1413, 1463, 1486, 1817, 2259, 2264, 2271, 3061, 3102, 3107, 3141, 3770
Zero-point energy: 305 kJ/mol
Entropy at 298.15 K (vibrations below 60 cm^-1 counted as 60): 401.8 J/(mol K)
Rotational constants (GHz): 3.760, 0.835, 0.719

O=C(O)C[C@H]1O[C@H]1c1ccco1, C8H8O4:

Vibrational wavenumbers, cm⁻¹: 28, 33, 49, 112, 142, 209, 269, 365, 410, 440, 498, 543, 609, 634, 657, 660, 744, 758, 831, 847, 878, 883, 900, 912, 959, 994, 1022, 1069, 1101, 1116, 1149, 1169, 1176, 1233, 1245, 1254, 1280, 1304, 1385, 1408, 1445, 1464, 1499, 1552, 1648, 1816, 3064, 3113, 3142, 3158, 3262, 3274, 3295, 3772
Zero-point energy: 399 kJ/mol
Entropy at 298.15 K (vibrations below 60 cm^-1 counted as 60): 431.5 J/(mol K)
Rotational constants (GHz): 1.442, 0.632, 0.539

O=C[C@H]1O[C@H]1C(=O)O, C4H4O4:

Vibrational wavenumbers, cm⁻¹: 51, 70, 200, 230, 329, 356, 448, 500, 614, 660, 768, 827, 914, 923, 1023, 1049, 1126, 1163, 1174, 1258, 1316, 1354, 1423, 1480, 1773, 1835, 3025, 3162, 3176, 3770
Zero-point energy: 215 kJ/mol
Entropy at 298.15 K (vibrations below 60 cm^-1 counted as 60): 363.4 J/(mol K)
Rotational constants (GHz): 3.574, 1.463, 1.282